Conformers (calculated, isolated molecules, atoms numbered as in the SMILES, hydrogens last, ±0.004 eV)

O=CC1([C@H](O)[C@@H]2CCC[C@H]([N+](=O)[O-])C2)CC1

conformer: shape | energy above the lowest (eV)
1: O1-C2-C3-C4 -7°; C2-C3-C4-O5 62°; C3-C4-O5-H19 -60°; C3-C4-C6-C7 -53°; C9-C10-N11-O12 118°; C4 on C6 equatorial; N11 on C10 equatorial; hydrogen bond O5-H···O1 2.22 Å | 0.000
2: O1-C2-C3-C4 -6°; C2-C3-C4-O5 45°; C3-C4-O5-H19 -48°; C3-C4-C6-C7 -174°; C9-C10-N11-O12 130°; C4 on C6 equatorial; N11 on C10 equatorial; hydrogen bond O5-H···O1 1.99 Å | 0.064
3: O1-C2-C3-C4 -10°; C2-C3-C4-O5 51°; C3-C4-O5-H19 -51°; C3-C4-C6-C7 61°; C9-C10-N11-O12 -66°; C4 on C6 equatorial; N11 on C10 equatorial; hydrogen bond O5-H···O1 2.05 Å | 0.087
4: O1-C2-C3-C4 -168°; C2-C3-C4-O5 -154°; C3-C4-O5-H19 70°; C3-C4-C6-C7 -53°; C9-C10-N11-O12 -62°; C4 on C6 equatorial; N11 on C10 equatorial | 0.145
5: O1-C2-C3-C4 169°; C2-C3-C4-O5 47°; C3-C4-O5-H19 59°; C3-C4-C6-C7 -173°; C9-C10-N11-O12 -63°; C4 on C6 equatorial; N11 on C10 equatorial | 0.147

O=CC1([C@H](O)[C@@H]2CCC[C@@H]([N+](=O)[O-])C2)CC1

1: O1-C2-C3-C4 -9°; C2-C3-C4-O5 51°; C3-C4-O5-H19 -47°; C3-C4-C6-C7 -148°; C9-C10-N11-O12 -112°; C4 on C6 axial; N11 on C10 equatorial; hydrogen bond O5-H···O1 2.03 Å | 0.000
2: O1-C2-C3-C4 9°; C2-C3-C4-O5 -146°; C3-C4-O5-H19 -85°; C3-C4-C6-C7 -56°; C9-C10-N11-O12 66°; C4 on C6 axial; N11 on C10 equatorial | 0.022
3: O1-C2-C3-C4 169°; C2-C3-C4-O5 65°; C3-C4-O5-H19 172°; C3-C4-C6-C7 -57°; C9-C10-N11-O12 51°; C4 on C6 axial; N11 on C10 equatorial | 0.036
4: O1-C2-C3-C4 -6°; C2-C3-C4-O5 62°; C3-C4-O5-H19 -62°; C3-C4-C6-C7 -59°; C9-C10-N11-O12 -124°; hydrogen bond O5-H···O1 2.24 Å | 0.082
5: O1-C2-C3-C4 174°; C2-C3-C4-O5 63°; C3-C4-O5-H19 54°; C3-C4-C6-C7 -54°; C9-C10-N11-O12 -120° | 0.147

CC(C)c1cccc(/C=C/CCO)c1

1: C1-C2-C4-C5 -60°; C7-C8-C9-C10 -169°; C9-C10-C11-C12 -107°; C10-C11-C12-O13 64°; C11-C12-O13-H31 -50° | 0.000
2: C1-C2-C4-C5 -64°; C7-C8-C9-C10 169°; C9-C10-C11-C12 -105°; C10-C11-C12-O13 64°; C11-C12-O13-H31 -50° | 0.001
3: C1-C2-C4-C5 -62°; C7-C8-C9-C10 11°; C9-C10-C11-C12 -107°; C10-C11-C12-O13 64°; C11-C12-O13-H31 -51° | 0.001
4: C1-C2-C4-C5 -113°; C7-C8-C9-C10 -166°; C9-C10-C11-C12 107°; C10-C11-C12-O13 -64°; C11-C12-O13-H31 50° | 0.004
5: C1-C2-C4-C5 -65°; C7-C8-C9-C10 12°; C9-C10-C11-C12 -111°; C10-C11-C12-O13 -61°; C11-C12-O13-H31 72° | 0.067